Bonds broken and formed, computed (gas phase, 298.15 K, bond dissociation enthalpies in kJ/mol, machine-learned potential, ±2 kJ/mol):

CC(CCCN)[N+](=O)[O-] + ClCl → Cl + CC(CC(Cl)CN)[N+](=O)[O-]; broken H-C in CC(CCCN)[N+](=O)[O-] 413.3, Cl-Cl in ClCl 242.0; formed H-Cl in Cl 431.1, C-Cl in CC(CC(Cl)CN)[N+](=O)[O-] 356.7; ΔH 655.3 - 787.8 = -132.5 kJ/mol